## Geometry, computed (gas phase, Å, at the energy minimum)

### CC(=O)C/N=C\CC(N)=O, C6H10N2O2

Rotational constants (GHz): 2.608, 0.764, 0.648

20
CC(=O)C/N=C\CC(N)=O
C -0.9491 0.5072 1.2466
C 0.5300 -1.5875 -0.5749
H -0.2503 -1.0738 2.4895
C 1.0174 -0.0837 -2.4877
H 0.4250 -2.4170 -1.2721
H -1.8023 2.2439 2.1498
N -0.0922 -1.7087 0.5272
N -0.1957 0.5026 -2.5930
C -1.3567 1.3027 2.4539
C 1.4038 -0.4618 -1.0621
O 1.7432 -0.3135 -3.4361
C -0.0074 -0.6559 1.5127
H 0.9937 -0.2146 1.6034
H -0.7837 0.6231 -1.7840
H -0.5020 1.4767 3.1068
H -0.5307 0.7363 -3.5091
H 2.4390 -0.7978 -1.1062
H 1.3348 0.4130 -0.4190
H -2.0848 0.7224 3.0223
O -1.3320 0.7864 0.1318

### CC(=O)C/N=C\CC1CC1, C8H13NO

Rotational constants (GHz): 2.019, 0.880, 0.722

23
CC(=O)C/N=C\CC1CC1
C -1.9703 0.3638 0.6162
H 2.5742 -0.5109 -1.3150
C -1.6546 -1.0945 0.9119
H 1.8828 -1.7271 0.8102
H 2.6587 1.2703 1.2044
C 1.5769 1.3674 -0.7314
C 2.7806 1.1282 0.1407
C -3.0018 0.6253 -0.4435
C 2.0674 -0.0319 -0.4872
H 0.8037 -0.3840 1.1942
H 0.6629 1.6623 -0.2368
H 3.7508 1.3968 -0.2475
H 1.7360 1.8007 -1.7067
H -3.0279 1.6824 -0.6878
H 0.5546 -2.0955 -1.3703
C 1.2398 -0.9551 0.3765
N -1.0758 -1.7034 -0.2862
O -1.3893 1.2536 1.1997
H -2.5820 -1.6256 1.1277
H -1.0110 -1.1323 1.7896
H -2.7810 0.0257 -1.3255
C 0.1837 -1.6250 -0.4593
H -3.9783 0.3087 -0.0739

### CC(=O)C/N=C\CC=O, C6H9NO2

Rotational constants (GHz): 3.150, 0.932, 0.779

18
CC(=O)C/N=C\CC=O
H 1.2005 0.9617 -0.7013
H 1.3499 -0.1516 -2.0472
O -3.1484 1.1839 1.9654
C 2.2828 -1.6983 -0.1294
H -1.7787 -0.2912 1.8978
C 0.9247 -1.0536 -0.1563
C -2.1092 0.7071 1.5788
H -1.4753 2.4678 0.5915
H 2.4041 -2.2743 0.7822
C -1.1995 1.4131 0.5947
H -0.1651 1.2947 0.9099
C -1.4340 0.8429 -0.7823
N -0.6183 0.2752 -1.5740
H 3.0691 -0.9488 -0.2156
H 2.3712 -2.3618 -0.9907
C 0.7509 0.0740 -1.1657
H -2.4553 0.9466 -1.1433
O 0.0306 -1.3875 0.5855